**Conformers, computed (gas phase, atoms numbered as in the SMILES, hydrogens last, ±0.004 eV)**

C[C@H](F)OC(=O)[C@@]1(C#Cc2cccc(CCO)c2)CNCN[C@@H]1O

conformer	shape	relative energy (eV)
1	C1-C2-O4-C5 -159°; C2-O4-C5-O6 0°; O4-C5-C7-C8 -66°; C13-C14-C15-C16 93°; C14-C15-C16-O17 68°; C5 on C7 equatorial; C8 on C7 axial; O24 on C23 equatorial; hydrogen bond O24-H···O6 2.14 Å	0.000
2	C1-C2-O4-C5 -160°; C2-O4-C5-O6 2°; O4-C5-C7-C8 -61°; C13-C14-C15-C16 -89°; C14-C15-C16-O17 179°; C5 on C7 axial; C8 on C7 equatorial; O24 on C23 axial	0.006
3	C1-C2-O4-C5 -88°; C2-O4-C5-O6 6°; O4-C5-C7-C8 176°; C13-C14-C15-C16 -86°; C14-C15-C16-O17 67°; C5 on C7 equatorial; C8 on C7 axial; O24 on C23 equatorial	0.037
4	C1-C2-O4-C5 -159°; C2-O4-C5-O6 1°; O4-C5-C7-C8 -60°; C13-C14-C15-C16 -102°; C14-C15-C16-O17 -67°; C5 on C7 axial; C8 on C7 equatorial; O24 on C23 axial	0.038
5	C1-C2-O4-C5 -86°; C2-O4-C5-O6 0°; O4-C5-C7-C8 3°; C13-C14-C15-C16 -95°; C14-C15-C16-O17 -178°; C5 on C7 equatorial; C8 on C7 axial; O24 on C23 equatorial	0.045

CC(C)[C@H]1CC[C@H](C(F)(F)F)[C@H]1O[C@@H](C)F

conformer	shape	relative energy (eV)
1	C1-C2-C4-C5 -178°; C6-C7-C8-F9 176°; C7-C12-O13-C14 -85°; C12-O13-C14-C15 171°	0.000
2	C1-C2-C4-C5 -46°; C6-C7-C8-F9 -64°; C7-C12-O13-C14 -84°; C12-O13-C14-C15 170°	0.101
3	C1-C2-C4-C5 65°; C6-C7-C8-F9 -180°; C7-C12-O13-C14 -137°; C12-O13-C14-C15 176°	0.124

C[C@H](F)Oc1ccnc2ncnnc12

conformer	shape	relative energy (eV)
1	C1-C2-O4-C5 -166°; C2-O4-C5-C6 -119°	0.000
2	C1-C2-O4-C5 50°; C2-O4-C5-C6 78°	0.091
3	C1-C2-O4-C5 -89°; C2-O4-C5-C6 6°	0.129

C[C@H](F)[Si@](C)(c1ncns1)[C@H](F)CCCc1ccccc1

conformer	shape	relative energy (eV)
1	C1-C2-Si4-C5 -179°; C2-Si4-C6-N7 -58°; C2-Si4-C11-F12 -42°; Si4-C11-C13-C14 -171°; C11-C13-C14-C15 70°	0.000
2	C1-C2-Si4-C5 53°; C2-Si4-C6-N7 15°; C2-Si4-C11-F12 -179°; Si4-C11-C13-C14 -176°; C11-C13-C14-C15 69°	0.037
3	C1-C2-Si4-C5 73°; C2-Si4-C6-N7 -51°; C2-Si4-C11-F12 -44°; Si4-C11-C13-C14 -171°; C11-C13-C14-C15 70°	0.056
4	C1-C2-Si4-C5 50°; C2-Si4-C6-N7 -20°; C2-Si4-C11-F12 -162°; Si4-C11-C13-C14 -60°; C11-C13-C14-C15 -61°	0.076
5	C1-C2-Si4-C5 -175°; C2-Si4-C6-N7 140°; C2-Si4-C11-F12 -41°; Si4-C11-C13-C14 -72°; C11-C13-C14-C15 170°	0.079

C[C@H](F)[Si@](C)(c1ncns1)[C@@H](F)CCCc1ccccc1

conformer	shape	relative energy (eV)
1	C1-C2-Si4-C5 176°; C2-Si4-C6-N7 -78°; C2-Si4-C11-F12 -168°; Si4-C11-C13-C14 -180°; C11-C13-C14-C15 -54°	0.000
2	C1-C2-Si4-C5 46°; C2-Si4-C6-N7 38°; C2-Si4-C11-F12 162°; Si4-C11-C13-C14 180°; C11-C13-C14-C15 178°	0.004
3	C1-C2-Si4-C5 57°; C2-Si4-C6-N7 123°; C2-Si4-C11-F12 60°; Si4-C11-C13-C14 -179°; C11-C13-C14-C15 76°	0.007
4	C1-C2-Si4-C5 70°; C2-Si4-C6-N7 -51°; C2-Si4-C11-F12 -179°; Si4-C11-C13-C14 175°; C11-C13-C14-C15 -60°	0.009
5	C1-C2-Si4-C5 163°; C2-Si4-C6-N7 -113°; C2-Si4-C11-F12 -71°; Si4-C11-C13-C14 -178°; C11-C13-C14-C15 -66°	0.053

C[C@H](F)[Si@@](C)(c1ncns1)[C@H](F)CCCc1ccccc1

conformer	shape	relative energy (eV)
1	C1-C2-Si4-C5 54°; C2-Si4-C6-N7 161°; C2-Si4-C11-F12 83°; Si4-C11-C13-C14 -73°; C11-C13-C14-C15 159°	0.000
2	C1-C2-Si4-C5 -47°; C2-Si4-C6-N7 -157°; C2-Si4-C11-F12 64°; Si4-C11-C13-C14 -177°; C11-C13-C14-C15 178°	0.060
3	C1-C2-Si4-C5 69°; C2-Si4-C6-N7 53°; C2-Si4-C11-F12 52°; Si4-C11-C13-C14 60°; C11-C13-C14-C15 178°	0.080
4	C1-C2-Si4-C5 -175°; C2-Si4-C6-N7 -89°; C2-Si4-C11-F12 -58°; Si4-C11-C13-C14 -76°; C11-C13-C14-C15 156°	0.082
5	C1-C2-Si4-C5 51°; C2-Si4-C6-N7 150°; C2-Si4-C11-F12 66°; Si4-C11-C13-C14 177°; C11-C13-C14-C15 65°	0.111